## Proton affinities, computed (gas phase, 298.15 K, from a machine-learned potential, ±0.5 kcal/mol)

### CC(C)(C)n1cncn1

{"ion_formed": "CC(C)(C)n1c[nH+]cn1", "atom": "N", "proton_affinity_kcal_per_mol": 223.2}
{"ion_formed": "CC(C)(C)n1cnc[nH+]1", "atom": "N", "proton_affinity_kcal_per_mol": 212.5}

### CC(C)(C)n1cnnn1

{"ion_formed": "CC(C)(C)n1c[nH+]nn1", "atom": "N", "proton_affinity_kcal_per_mol": 214.4}
{"ion_formed": "CC(C)(C)n1cn[nH+]n1", "atom": "N", "proton_affinity_kcal_per_mol": 213.3}
{"ion_formed": "CC(C)(C)n1cnn[nH+]1", "atom": "N", "proton_affinity_kcal_per_mol": 198.9}

### CC(C)(C)n1ncc(C=Nc2ccccc2NN)n1

{"ion_formed": "CC(C)(C)n1ncc(C=[NH+]c2ccccc2NN)n1", "atom": "N", "proton_affinity_kcal_per_mol": 236.7}
{"ion_formed": "CC(C)(C)n1ncc(C=Nc2ccccc2N[NH3+])n1", "atom": "N", "proton_affinity_kcal_per_mol": 226.7}
{"ion_formed": "CC(C)(C)n1ncc(C=Nc2ccccc2[NH2+]N)n1", "atom": "N", "proton_affinity_kcal_per_mol": 223.8}
{"ion_formed": "CC(C)(C)n1ncc(C=Nc2ccccc2NN)[nH+]1", "atom": "N", "proton_affinity_kcal_per_mol": 213.2}
{"ion_formed": "CC(C)(C)n1nc(C=Nc2ccccc2NN)c[nH+]1", "atom": "N", "proton_affinity_kcal_per_mol": 212.3}

### CC(C)(C)n1nccc1C(N)OC(F)(F)F

{"ion_formed": "CC(C)(C)n1[nH+]ccc1C(N)OC(F)(F)F", "atom": "N", "proton_affinity_kcal_per_mol": 222.9}
{"ion_formed": "CC(C)(C)n1nccc1C([NH3+])OC(F)(F)F", "atom": "N", "proton_affinity_kcal_per_mol": 207.3}

### CC(C)(C)n1nccn1

{"ion_formed": "CC(C)(C)n1ncc[nH+]1", "atom": "N", "proton_affinity_kcal_per_mol": 210.8}

### CC(C)(C)n1ncnn1

{"ion_formed": "CC(C)(C)n1nc[nH+]n1", "atom": "N", "proton_affinity_kcal_per_mol": 212.2}
{"ion_formed": "CC(C)(C)n1ncn[nH+]1", "atom": "N", "proton_affinity_kcal_per_mol": 199.8}
{"ion_formed": "CC(C)(C)n1nnc[nH+]1", "atom": "N", "proton_affinity_kcal_per_mol": 197.9}

### CC(C)(C)n1nnc2ccc(O)cc21

{"ion_formed": "CC(C)(C)n1n[nH+]c2ccc(O)cc21", "atom": "N", "proton_affinity_kcal_per_mol": 228.0}
{"ion_formed": "CC(C)(C)n1[nH+]nc2ccc(O)cc21", "atom": "N", "proton_affinity_kcal_per_mol": 217.9}
{"ion_formed": "CC(C)(C)n1nnc2ccc([OH2+])cc21", "atom": "O", "proton_affinity_kcal_per_mol": 176.8}

### CC(C)(C)n1nncc1Cl

{"ion_formed": "CC(C)(C)n1n[nH+]cc1Cl", "atom": "N", "proton_affinity_kcal_per_mol": 220.4}
{"ion_formed": "CC(C)(C)n1[nH+]ncc1Cl", "atom": "N", "proton_affinity_kcal_per_mol": 210.9}